# Conformers, computed (isolated molecules, atoms numbered as in the SMILES, hydrogens last, from a machine-learned potential, ±0.4 kJ/mol)

## O=[N+]([O-])[C@@H]1C[C@@H](C(F)(F)F)CC[C@H]1S

{"conformer": "1", "shape": "O1-N2-C4-C5 -176°; C5-C6-C7-F8 62°; C12-C13-S14-H24 -160°; N2 on C4 axial; C7 on C6 equatorial; S14 on C13 axial", "energy_above_the_lowest_kj_per_mol": 0.0}
{"conformer": "2", "shape": "O1-N2-C4-C5 -14°; C5-C6-C7-F8 -178°; C12-C13-S14-H24 -83°; N2 on C4 axial; C7 on C6 equatorial; S14 on C13 axial", "energy_above_the_lowest_kj_per_mol": 2.6}
{"conformer": "3", "shape": "O1-N2-C4-C5 64°; C5-C6-C7-F8 -58°; C12-C13-S14-H24 56°; N2 on C4 axial; C7 on C6 equatorial; S14 on C13 axial", "energy_above_the_lowest_kj_per_mol": 5.1}
{"conformer": "4", "shape": "O1-N2-C4-C5 -138°; C5-C6-C7-F8 178°; C12-C13-S14-H24 174°", "energy_above_the_lowest_kj_per_mol": 17.2}
{"conformer": "5", "shape": "O1-N2-C4-C5 -133°; C5-C6-C7-F8 -62°; C12-C13-S14-H24 169°", "energy_above_the_lowest_kj_per_mol": 18.5}

## O=[N+]([O-])[C@@H]1C[C@@H](Cl)CC[C@H]1Cc1ccccc1

{"conformer": "1", "shape": "O1-N2-C4-C5 -114°; C9-C10-C11-C12 -65°; C10-C11-C12-C13 103°; N2 on C4 equatorial; Cl7 on C6 axial; C11 on C10 equatorial", "energy_above_the_lowest_kj_per_mol": 0.0}
{"conformer": "2", "shape": "O1-N2-C4-C5 -111°; C9-C10-C11-C12 56°; C10-C11-C12-C13 -92°; N2 on C4 equatorial; Cl7 on C6 axial; C11 on C10 equatorial", "energy_above_the_lowest_kj_per_mol": 0.7}
{"conformer": "3", "shape": "O1-N2-C4-C5 67°; C9-C10-C11-C12 -165°; C10-C11-C12-C13 -112°; N2 on C4 equatorial; Cl7 on C6 axial; C11 on C10 equatorial", "energy_above_the_lowest_kj_per_mol": 8.5}
{"conformer": "4", "shape": "O1-N2-C4-C5 1°; C9-C10-C11-C12 -177°; C10-C11-C12-C13 68°; N2 on C4 axial; Cl7 on C6 equatorial; C11 on C10 axial", "energy_above_the_lowest_kj_per_mol": 8.6}